Reaction thermochemistry, calculated (gas phase, 298.15 K, from a machine-learned potential, ±3 kJ/mol):

reaction	type	reaction enthalpy (kJ/mol)	Gibbs energy of reaction (kJ/mol)
C=C(C)CC(O)=CC(N)=O + BrBr = CC(Br)(CBr)CC(O)=CC(N)=O	addition of bromine to the C=C bond	-119.7	-64.3
C=C(C)CC(O)=CC(N)=O + [H][H] = C=C(C)CC(O)CC(N)=O	hydrogenation of the C=C bond	-60.1	-22.8
C=C(C)CC(O)=CC(N)=O + [H][H] = CC(C)CC(O)=CC(N)=O	hydrogenation of the C=C bond	-121.7	-84.9
C=C(C)CC(O)=CC(N)=O + Cl = C=C(C)CC(O)C(Cl)C(N)=O	addition of hydrogen chloride to the C=C bond	5.2	55.7